A distorted molecule: calculated positions (Å), relaxed positions (Å), forces (eV/Å, ±0.009) and work on the way back, half of force times distance (eV); atoms in the order of the SMILES, hydrogens last

COCC1=CCC[C@H]1C

atom x y z x0 y0 z0 Fx Fy Fz work
C1 -2.232 -1.618 -1.015 -2.232 -1.618 -1.015 0.039 0.028 -0.006 0.000
O2 -2.309 -0.212 -0.923 -2.309 -0.212 -0.923 0.005 -0.022 -0.055 0.000
C3 -1.125 0.416 -1.387 -1.125 0.416 -1.387 -0.120 0.065 0.256 0.000
C4 0.057 0.136 -0.518 0.057 0.136 -0.518 1.243 0.287 -1.453 0.000
C5 1.248 -0.317 -0.920 1.248 -0.317 -0.920 0.232 -0.386 -0.670 0.000
C6 2.226 -0.422 0.219 2.226 -0.422 0.219 0.693 -0.368 -0.078 0.000
C7 1.309 -0.313 1.452 1.309 -0.313 1.452 1.955 0.138 -0.281 0.000
C8 0.229 0.509 0.873 0.049 0.429 0.966 -7.591 -2.526 4.074 0.974
C9 0.111 1.934 1.228 0.111 1.934 1.228 1.223 1.371 -0.347 0.000
H10 -1.444 -2.024 -0.375 -1.444 -2.024 -0.375 -0.010 0.016 0.011 0.000
H11 -2.035 -1.933 -2.045 -2.035 -1.933 -2.045 -0.012 0.002 0.005 0.000
H12 -3.192 -2.011 -0.696 -3.192 -2.011 -0.696 -0.017 -0.002 0.007 0.000
H13 -0.912 0.107 -2.418 -0.912 0.107 -2.418 0.050 -0.020 0.051 0.000
H14 -1.354 1.482 -1.391 -1.354 1.482 -1.391 0.010 -0.007 -0.011 0.000
H15 1.501 -0.544 -1.948 1.501 -0.544 -1.948 0.018 -0.186 0.019 0.000
H16 2.957 0.390 0.177 2.957 0.390 0.177 0.032 0.010 -0.004 0.000
H17 2.790 -1.354 0.205 2.790 -1.354 0.205 0.042 0.017 -0.077 0.000
H18 1.785 0.188 2.296 1.785 0.188 2.296 0.083 -0.063 -0.006 0.000
H19 1.032 -1.317 1.776 1.032 -1.317 1.776 -0.362 0.211 -0.145 0.000
H20 -0.852 0.031 1.435 -0.852 0.031 1.435 2.408 1.092 -1.283 0.000
H21 -0.738 2.451 0.782 -0.738 2.451 0.782 -0.006 -0.239 -0.082 0.000
H22 1.024 2.356 0.805 1.024 2.356 0.805 0.064 0.831 0.116 0.000
H23 0.103 2.140 2.297 0.103 2.140 2.297 0.017 -0.251 -0.042 0.000

Sum of the work: 0.974 eV. Energy above the relaxed shape: 1.102 eV